# Calculated deprotonation enthalpies (isolated molecules, 298.15 K, from a machine-learned potential, ±2 kJ/mol)

## C#CC1CCN(C=O)C1

ion formed          atom  deprotonation enthalpy (kJ/mol)
[C-]#CC1CCN(C=O)C1  C     1548.6

## C#CC1CCN(CC)C1

ion formed         atom  deprotonation enthalpy (kJ/mol)
[C-]#CC1CCN(CC)C1  C     1585.3